# Calculated isomers of C7H10N2 (gas phase, 298.15 K, machine-learned potential, ±0.4 kcal/mol)

isomer	relative enthalpy (kcal/mol)
C=Cc1cc(CC)n[nH]1	0.0
CCc1cnncc1C	1.2